Computed enthalpies of isomers (isolated molecules, 298.15 K, ±0.3 kcal/mol)

**C7H9ClN4O2**

isomer,enthalpy above the lowest of these (kcal/mol)
CCCOc1nnc(/C=N/O)nc1Cl,0.0
CCCOc1nnc(/C=N\O)nc1Cl,1.8

**C5H5F2NOS**

isomer,enthalpy above the lowest of these (kcal/mol)
N#CCOC(=S)CC(F)F,0.0
FC(F)ONc1cccs1,21.8

**C17H27NO2S**

isomer,enthalpy above the lowest of these (kcal/mol)
CCO[C@@H]1CC[C@@H](N[C@H]2CCC[C@@H]2Sc2ccoc2)CC1,0.0
CCO[C@@H]1CC[C@H](N[C@H]2CCC[C@@H]2Sc2ccoc2)CC1,1.1
CCO[C@@H]1CC[C@H](N[C@H]2CCC[C@H]2Sc2ccoc2)CC1,2.5
CCO[C@@H]1CC[C@@H](N[C@H]2CCC[C@H]2Sc2ccoc2)CC1,2.5